Enthalpies of isomers (calculated, isolated molecules, 298.15 K, ±0.013 eV)

**C11H17N3O5S**

isomer	relative enthalpy (eV)
COC(=O)c1c(N(C)[C@H](C(C)=O)[C@@H](C)S)noc1NO	0.000
COC(=O)c1c(N(C)[C@H](C(C)=O)[C@H](C)S)noc1NO	0.028

**C11H19NOS**

isomer	relative enthalpy (eV)
CC(=O)N[C@H]1CC[C@@H]2CCS[C@@H]2CC1	0.000
CC(=O)N[C@H]1CC[C@@H]2CCS[C@H]2CC1	0.034
CC(=O)N[C@H]1CC[C@H]2CCS[C@@H]2CC1	0.034
CC(=O)N[C@H]1CC[C@H]2CCS[C@H]2CC1	0.037

**C12H14F2N4O3**

isomer	relative enthalpy (eV)
CCOC#C[C@]1(C(F)F)c2nonc2C[C@@]1(CN)C(N)=O	0.000
CCOC#C[C@]1(C(F)F)c2nonc2C[C@]1(CN)C(N)=O	0.026